## Computed deprotonation enthalpies (isolated molecules, 298.15 K, from a machine-learned potential, ±1.9 kJ/mol)

### N#CCC=NCCO

| ion formed | atom | deprotonation enthalpy (kJ/mol) |
| --- | --- | --- |
| N#C[CH-]C=NCCO | C | 1407.5 |
| N#CCC=NCC[O-] | O | 1512.0 |

### N#CCC=NCN

| ion formed | atom | deprotonation enthalpy (kJ/mol) |
| --- | --- | --- |
| N#C[CH-]C=NCN | C | 1426.8 |

### N#CCC=NC[N+](=O)[O-]

| ion formed | atom | deprotonation enthalpy (kJ/mol) |
| --- | --- | --- |
| N#C[CH-]C=NC[N+](=O)[O-] | C | 1371.2 |
| N#CCC=N[CH-][N+](=O)[O-] | C | 1398.6 |

### N#CCN=CCC(N)=O

| ion formed | atom | deprotonation enthalpy (kJ/mol) |
| --- | --- | --- |
| N#CCN=C[CH-]C(N)=O | C | 1410.8 |
| N#C[CH-]N=CCC(N)=O | C | 1442.4 |
| N#CCN=CCC([NH-])=O | N | 1453.0 |

### N#CCN=CCCO

| ion formed | atom | deprotonation enthalpy (kJ/mol) |
| --- | --- | --- |
| N#C[CH-]N=CCCO | C | 1465.1 |
| N#CCN=CCC[O-] | O | 1511.5 |

### NC(=O)CC=NCCO

| ion formed | atom | deprotonation enthalpy (kJ/mol) |
| --- | --- | --- |
| NC(=O)[CH-]C=NCCO | C | 1438.6 |
| NC(=O)CC=NCC[O-] | O | 1456.9 |
| [NH-]C(=O)CC=NCCO | N | 1470.3 |

### NC(=O)CC=NCCl

| ion formed | atom | deprotonation enthalpy (kJ/mol) |
| --- | --- | --- |
| [NH-]C(=O)CC=NCCl | N | 1471.3 |

### NC(=O)CC=NCF

| ion formed | atom | deprotonation enthalpy (kJ/mol) |
| --- | --- | --- |
| NC(=O)[CH-]C=NCF | C | 1425.3 |
| [NH-]C(=O)CC=NCF | N | 1485.1 |

### NC(=O)CC=NCO

| ion formed | atom | deprotonation enthalpy (kJ/mol) |
| --- | --- | --- |
| NC(=O)[CH-]C=NCO | C | 1428.0 |
| [NH-]C(=O)CC=NCO | N | 1447.3 |
| NC(=O)CC=NC[O-] | O | 1460.8 |